Conformers (calculated, isolated molecules, atoms numbered as in the SMILES, hydrogens last, ±0.004 eV)

**CSc1cc(OC(C)=O)no1**

conformer: shape | energy above the lowest (eV)
- 1: C1-S2-C3-C4 2°; C4-C5-O6-C7 -2°; C5-O6-C7-C8 -179° | 0.000
- 2: C1-S2-C3-C4 -144°; C4-C5-O6-C7 38°; C5-O6-C7-C8 -180° | 0.002
- 3: C1-S2-C3-C4 180°; C4-C5-O6-C7 2°; C5-O6-C7-C8 179° | 0.003
- 4: C1-S2-C3-C4 -151°; C4-C5-O6-C7 -26°; C5-O6-C7-C8 -180° | 0.004

**COC(=O)c1ncc(S(=O)(=O)[C@@H](Cl)OC(=O)NB(O)O)nc1Cl**

- 1: C1-O2-C3-O4 0°; O2-C3-C5-N6 -81°; C7-C8-S9-O10 13°; C8-S9-C12-Cl13 -177°; S9-C12-O14-C15 140°; hydrogen bond O20-H···O16 1.97 Å | 0.000
- 2: C1-O2-C3-O4 1°; O2-C3-C5-N6 -105°; C7-C8-S9-O10 5°; C8-S9-C12-Cl13 177°; S9-C12-O14-C15 103°; hydrogen bond O20-H···O16 1.97 Å | 0.004
- 3: C1-O2-C3-O4 2°; O2-C3-C5-N6 60°; C7-C8-S9-O10 -140°; C8-S9-C12-Cl13 -56°; S9-C12-O14-C15 134°; hydrogen bond O20-H···O16 1.97 Å | 0.008
- 4: C1-O2-C3-O4 0°; O2-C3-C5-N6 -94°; C7-C8-S9-O10 0°; C8-S9-C12-Cl13 -53°; S9-C12-O14-C15 142°; hydrogen bond O20-H···N21 2.24 Å | 0.031
- 5: C1-O2-C3-O4 0°; O2-C3-C5-N6 -94°; C7-C8-S9-O10 25°; C8-S9-C12-Cl13 -50°; S9-C12-O14-C15 144°; hydrogen bond O20-H···O10 2.03 Å | 0.183